## Computed proton affinities (gas phase, 298.15 K, machine-learned potential, ±2 kJ/mol)

### CSc1cncc(F)c1

| ion formed | atom | proton affinity (kJ/mol) |
| --- | --- | --- |
| CSc1c[nH+]cc(F)c1 | N | 917.3 |
| C[SH+]c1cncc(F)c1 | S | 798.1 |

### CSc1cncc(N(C)C)c1

| ion formed | atom | proton affinity (kJ/mol) |
| --- | --- | --- |
| CSc1c[nH+]cc(N(C)C)c1 | N | 984.3 |
| CSc1cncc([NH+](C)C)c1 | N | 927.4 |
| C[SH+]c1cncc(N(C)C)c1 | S | 851.4 |

### CSc1cncc(NC(C)=O)c1

| ion formed | atom | proton affinity (kJ/mol) |
| --- | --- | --- |
| CSc1c[nH+]cc(NC(C)=O)c1 | N | 954.5 |
| CSc1cncc(NC(C)=[OH+])c1 | O | 869.5 |
| C[SH+]c1cncc(NC(C)=O)c1 | S | 836.1 |

### CSc1cncc(O)c1

| ion formed | atom | proton affinity (kJ/mol) |
| --- | --- | --- |
| CSc1c[nH+]cc(O)c1 | N | 940.4 |
| C[SH+]c1cncc(O)c1 | S | 818.8 |
| CSc1cncc([OH2+])c1 | O | 723.7 |